**Computed geometry (isolated molecules, Å, at the energy minimum)**

**COC[P@@H]C, C3H9OP**

Rotational constants (GHz): 8.447, 2.084, 1.806

14
COC[P@@H]C C3H9OP
C -1.112 1.657 0.936
O -0.640 0.374 0.585
C -0.392 0.279 -0.800
P 0.266 -1.370 -1.286
C 1.607 -1.544 -0.040
H -1.287 1.656 2.008
H -0.377 2.428 0.689
H -2.048 1.887 0.417
H -1.311 0.460 -1.371
H 0.338 1.037 -1.113
H -0.721 -2.122 -0.611
H 1.264 -1.305 0.962
H 1.990 -2.563 -0.066
H 2.422 -0.873 -0.310

**CC(C)(C)COC(=O)c1cnn[nH]1, C8H13N3O2**

Rotational constants (GHz): 1.975, 0.373, 0.338

26
CC(C)(C)COC(=O)c1cnn[nH]1 C8H13N3O2
C -0.766 2.262 2.085
C -0.435 0.898 1.482
C 0.805 0.322 2.159
C -1.621 -0.046 1.663
C -0.167 1.123 0.004
O 0.150 -0.146 -0.605
C 0.406 -0.100 -1.910
O 0.393 0.898 -2.591
C 0.713 -1.428 -2.448
C 0.800 -2.699 -1.933
N 1.128 -3.550 -2.937
N 1.247 -2.867 -4.047
N 0.998 -1.593 -3.757
H 0.066 2.957 1.968
H -1.647 2.700 1.612
H -0.972 2.159 3.150
H 1.069 -0.646 1.737
H 0.623 0.191 3.226
H 1.659 0.991 2.042
H -1.418 -1.022 1.225
H -2.517 0.360 1.191
H -1.831 -0.185 2.723
H 0.675 1.799 -0.148
H -1.039 1.540 -0.500
H 0.648 -3.036 -0.924
H 1.033 -0.881 -4.467

**CC(=O)NCC(=O)Nc1cccc(C(=O)O)c1, C11H12N2O4**

Rotational constants (GHz): 0.741, 0.253, 0.196

29
CC(=O)NCC(=O)Nc1cccc(C(=O)O)c1 C11H12N2O4
C 4.205 -0.720 -0.721
C 3.022 -1.103 0.125
O 2.138 -1.842 -0.293
N 2.989 -0.597 1.380
C 1.948 -0.958 2.324
C 0.668 -0.139 2.159
O 0.290 0.625 3.028
N 0.041 -0.372 0.974
C -1.106 0.256 0.465
C -1.899 1.133 1.209
C -3.022 1.705 0.619
C -3.373 1.419 -0.692
C -2.578 0.539 -1.426
C -2.889 0.184 -2.831
O -2.238 -0.567 -3.513
O -3.999 0.796 -3.295
C -1.451 -0.038 -0.853
H 4.778 -1.621 -0.932
H 3.844 -0.326 -1.667
H 4.852 0.012 -0.243
H 3.694 0.057 1.663
H 1.725 -2.017 2.195
H 2.309 -0.781 3.332
H 0.515 -1.027 0.359
H -1.632 1.358 2.228
H -3.630 2.383 1.201
H -4.246 1.864 -1.144
H -4.103 0.493 -4.205
H -0.850 -0.715 -1.445

**CCCOc1cccc(N)c1, C9H13NO**

Rotational constants (GHz): 2.626, 0.539, 0.464

24
CCCOc1cccc(N)c1 C9H13NO
C -1.075 -0.137 -3.498
C -0.778 -1.431 -2.756
C -0.870 -1.277 -1.255
O 0.129 -0.352 -0.855
C 0.193 -0.031 0.465
C -0.629 -0.579 1.446
C -0.455 -0.160 2.765
C 0.502 0.778 3.110
C 1.326 1.321 2.116
N 2.253 2.316 2.438
C 1.165 0.911 0.799
H -1.024 -0.282 -4.575
H -2.075 0.226 -3.254
H -0.362 0.637 -3.222
H 0.221 -1.792 -3.008
H -1.484 -2.209 -3.055
H -0.710 -2.235 -0.753
H -1.857 -0.898 -0.969
H -1.382 -1.312 1.209
H -1.086 -0.580 3.536
H 0.613 1.098 4.137
H 2.588 2.273 3.386
H 3.014 2.396 1.785
H 1.782 1.319 0.009

**CP(C)c1nsc(C(C)(C)C)n1, C8H15N2PS**

Rotational constants (GHz): 1.412, 0.427, 0.366

27
CP(C)c1nsc(C(C)(C)C)n1 C8H15N2PS
C 0.761 3.082 -1.301
P 1.594 2.700 0.291
C 3.343 2.666 -0.248
C 1.266 0.904 0.322
N 2.231 0.012 0.421
S 1.524 -1.477 0.508
C -0.063 -0.833 0.398
C -1.332 -1.645 0.400
C -2.077 -1.370 -0.909
C -2.188 -1.193 1.586
C -1.022 -3.134 0.519
N -0.036 0.473 0.308
H 0.920 4.134 -1.535
H 1.144 2.469 -2.117
H -0.308 2.909 -1.191
H 3.487 2.035 -1.123
H 3.966 2.292 0.561
H 3.650 3.687 -0.476
H -3.021 -1.915 -0.915
H -2.283 -0.307 -1.012
H -1.487 -1.693 -1.767
H -3.130 -1.743 1.588
H -1.676 -1.382 2.529
H -2.400 -0.128 1.517
H -0.409 -3.480 -0.315
H -1.951 -3.703 0.509
H -0.501 -3.359 1.450

**O=C1N[C@@H]([C@H]2CO2)[C@@H]1c1ccncc1, C10H10N2O2**

Rotational constants (GHz): 1.129, 0.476, 0.348

24
O=C1N[C@@H]([C@H]2CO2)[C@@H]1c1ccncc1 C10H10N2O2
O 1.564 1.636 2.350
C 0.889 1.532 1.362
N -0.095 2.305 0.813
C -0.423 1.381 -0.275
C -0.295 1.966 -1.642
C -1.127 1.487 -2.745
O -1.421 2.723 -2.089
C 0.759 0.499 0.220
C 0.484 -0.921 0.607
C -0.370 -1.727 -0.142
C -0.568 -3.045 0.248
N 0.016 -3.602 1.311
C 0.833 -2.820 2.022
C 1.099 -1.490 1.718
H -0.569 3.124 1.158
H -1.399 0.909 -0.154
H 0.664 2.421 -1.869
H -0.769 1.583 -3.761
H -1.845 0.696 -2.563
H 1.618 0.557 -0.451
H -0.875 -1.342 -1.018
H -1.229 -3.686 -0.322
H 1.298 -3.281 2.883
H 1.762 -0.904 2.339